**Isomers of C11H16N2OS2 (calculated, gas phase, 298.15 K, ±1.1 kJ/mol)**

isomer,relative enthalpy (kJ/mol)
CC[C@H]1S[C@H](CN)Sc2cccc(NO)c21,0
CC[C@H]1S[C@@H](CN)Sc2cccc(NO)c21,2